**Reaction enthalpies from bond strengths (computed, gas phase, 298.15 K, bond dissociation enthalpies in kJ/mol, machine-learned potential, ±2 kJ/mol)**

COC(CCN)=NCC=O + hydrogen chloride (Cl) -> COC(CCl)=NCC=O + methylamine (CN); broken C-C in COC(CCN)=NCC=O 320.0, Cl-H in hydrogen chloride (Cl) 431.1; formed C-Cl in COC(CCl)=NCC=O 314.3, C-H in methylamine (CN) 387.8; ΔH 751.1 - 702.1 = 49.0 kJ/mol